**Enthalpies of homolysis (computed, isolated molecules, 298.15 K, ±0.02 eV)**

**NC(=O)c1cscn1**

bond: radicals formed; enthalpy of homolysis (eV)
- C-H: NC(=O)c1[c]scn1 + [H] (hydrogen atom); 5.240
- N-H: [NH]C(=O)c1cscn1 + [H] (hydrogen atom); 5.039
- C-H: NC(=O)c1cs[c]n1 + [H] (hydrogen atom); 4.870
- C-C: N[C]=O + [c]1cscn1; 4.607
- C-N: [NH2] (amino radical) + O=[C]c1cscn1; 4.503

**NC(=O)c1nc(Br)cs1**

- C-H: NC(=O)c1nc(Br)[c]s1 + [H] (hydrogen atom); 5.206
- N-H: [NH]C(=O)c1nc(Br)cs1 + [H] (hydrogen atom); 5.063
- C-N: [NH2] (amino radical) + O=[C]c1nc(Br)cs1; 4.529
- C-C: N[C]=O + Brc1cs[c]n1; 4.498
- C-Br: NC(=O)c1n[c]cs1 + [Br] (bromine atom); 3.561

**NC(=O)c1nc(C(F)(F)F)cs1**

- C-F: NC(=O)c1nc([C](F)F)cs1 + [F] (fluorine atom); 5.236
- C-H: NC(=O)c1nc(C(F)(F)F)[c]s1 + [H] (hydrogen atom); 5.209
- N-H: [NH]C(=O)c1nc(C(F)(F)F)cs1 + [H] (hydrogen atom); 5.079
- C-C: NC(=O)c1n[c]cs1 + F[C](F)F; 4.809
- C-N: [NH2] (amino radical) + O=[C]c1nc(C(F)(F)F)cs1; 4.551
- C-C: N[C]=O + FC(F)(F)c1cs[c]n1; 4.496

**NC(=O)c1nc(C2CC2)cs1**

- C-H: NC(=O)c1nc(C2CC2)[c]s1 + [H] (hydrogen atom); 5.078
- C-C: NC(=O)c1n[c]cs1 + [CH]1CC1; 5.012
- N-H: [NH]C(=O)c1nc(C2CC2)cs1 + [H] (hydrogen atom); 4.958
- C-H: NC(=O)c1nc(C2[CH]C2)cs1 + [H] (hydrogen atom); 4.705
- C-N: [NH2] (amino radical) + O=[C]c1nc(C2CC2)cs1; 4.487
- C-C: N[C]=O + [c]1nc(C2CC2)cs1; 4.382
- C-H: NC(=O)c1nc([C]2CC2)cs1 + [H] (hydrogen atom); 4.302

**NC(=O)c1nc(C=O)cs1**

- C-H: NC(=O)c1nc(C=O)[c]s1 + [H] (hydrogen atom); 5.213
- N-H: [NH]C(=O)c1nc(C=O)cs1 + [H] (hydrogen atom); 5.065
- C-N: [NH2] (amino radical) + O=[C]c1nc(C=O)cs1; 4.518
- C-C: N[C]=O + O=Cc1cs[c]n1; 4.466
- C-C: NC(=O)c1n[c]cs1 + [CH]=O (formyl radical); 4.349
- C-H: NC(=O)c1nc([C]=O)cs1 + [H] (hydrogen atom); 4.000

**NC(=O)c1nc(CO)cs1**

- C-H: NC(=O)c1nc(CO)[c]s1 + [H] (hydrogen atom); 5.157
- N-H: [NH]C(=O)c1nc(CO)cs1 + [H] (hydrogen atom); 5.034
- O-H: NC(=O)c1nc(C[O])cs1 + [H] (hydrogen atom); 4.563
- C-N: [NH2] (amino radical) + O=[C]c1nc(CO)cs1; 4.486
- C-C: NC(=O)c1n[c]cs1 + [CH2]O; 4.452
- C-C: N[C]=O + OCc1cs[c]n1; 4.448
- C-H: NC(=O)c1nc([CH]O)cs1 + [H] (hydrogen atom); 3.587
- C-O: [CH2]c1csc(C(N)=O)n1 + [OH] (hydroxyl radical); 3.571